Geometry, calculated (isolated molecules, Å, at the energy minimum)

23
C9H8ClNO4
H 0.3840 0.3885 -3.4074
H 1.6950 -1.7898 2.7894
H -2.6965 -1.9845 -1.8462
O -1.6025 -0.6359 -0.7043
C 1.0439 0.2381 3.0222
C -0.7689 -0.2235 -1.6485
H -3.3774 -0.3489 -1.7458
H -0.0001 2.2736 0.5349
H 0.3708 2.2724 2.9966
C 0.5692 1.3898 2.4080
C 1.3193 -0.9095 2.2906
O 2.4739 1.1706 -1.3929
H 1.3273 -1.7804 0.3271
N 0.4122 0.2451 -1.1205
O 1.2725 0.7678 -3.2221
O -1.0284 -0.2587 -2.8396
C 0.6255 0.2409 0.3010
H -3.4139 -1.4144 -0.3121
C 0.3599 1.3864 1.0357
C 1.1102 -0.9021 0.9179
Cl 1.3046 0.2354 4.7318
C -2.8590 -1.1294 -1.1973
C 1.4786 0.7686 -1.9187
SMILES: COC(=O)N(C(=O)O)c1ccc(Cl)cc1

22
C8H8N2O4
C -1.7284 -0.1458 -2.4877
C -1.3427 0.5072 -1.3236
H 0.9117 -1.8701 -3.2436
O 1.1989 2.8816 1.3194
H -0.4656 -2.7160 2.3767
C 0.3994 0.2470 1.5559
C -0.0705 -1.7462 2.6523
H -2.7167 0.0152 -2.8968
O 0.7293 2.8182 -0.8550
N -0.9420 -0.9867 -3.1634
H -2.0111 1.1875 -0.8170
O -0.0514 -0.9922 1.4283
N 0.3840 0.9232 0.3569
H -0.7114 -1.2582 3.3802
C 0.7727 -0.5871 -1.5281
H 1.7764 -0.7795 -1.1787
H 0.9351 -1.8346 3.0521
H 1.1544 2.2418 2.0653
O 0.7764 0.7246 2.6120
C 0.7846 2.2904 0.2159
C -0.0678 0.2710 -0.8408
C 0.2850 -1.1915 -2.6804
SMILES: COC(=O)N(C(=O)O)c1ccncc1

17
C5H6N2O4
N 0.5296 0.0814 -0.7491
O 1.8125 -1.7079 -1.4972
C 0.2984 1.5199 -0.7833
O -1.1211 -0.0085 0.7477
C 0.7827 2.1835 0.4338
C 1.5932 -0.4129 -1.5671
H -2.4737 -1.5348 1.1435
H -2.5848 -0.0463 2.1283
H 0.8448 1.9023 -1.6401
N 1.1558 2.7016 1.3966
H 1.1874 -2.1112 -0.8537
H -1.2779 -1.2280 2.4211
C -1.9181 -0.7686 1.6749
O -0.0664 -1.9180 0.2170
C -0.2142 -0.7166 0.0914
H -0.7612 1.7256 -0.9007
O 2.2131 0.3388 -2.2630
SMILES: COC(=O)N(CC#N)C(=O)O

20
C5H9NO5
H -2.1613 1.5620 0.5563
H 2.5207 -0.3534 -1.7885
O 0.7692 0.4123 -2.6029
H 0.8378 1.3629 -2.4656
O -1.9748 0.0401 1.1454
C -0.5593 2.0227 -0.3161
H -1.2206 -1.8898 2.7087
C -0.9249 -2.2648 1.7337
O -1.7885 2.3181 0.0470
C 1.4554 -0.2434 -1.5603
H 1.0241 -1.2409 -1.4837
C 1.3434 0.4790 -0.2299
H 1.8560 1.4354 -0.2771
O 0.1251 2.7510 -0.9867
O -0.1599 -1.2700 1.0326
H 1.7887 -0.1199 0.5587
H -0.2592 -3.1135 1.8312
H -1.8085 -2.5281 1.1607
C -0.8187 -0.1394 0.7987
N -0.0448 0.7796 0.1377
SMILES: COC(=O)N(CCO)C(=O)O

16
C4H6FNO4
O -0.3341 -2.7119 -1.6609
C -0.3113 -1.5174 -1.6134
C 0.2410 2.3226 1.2004
C 0.0462 -1.6882 0.7968
H -0.3516 -2.6680 0.5659
H -0.3667 0.2042 -2.3812
O -0.1724 1.3027 -1.1637
N -0.1659 -0.8496 -0.3511
H 0.4327 2.4550 2.2577
O 0.1242 0.9008 1.0194
H -0.4147 -1.2430 1.6697
O -0.4288 -0.7349 -2.6656
H -0.6823 2.8126 0.9074
H 1.0643 2.7053 0.6057
F 1.3945 -1.8132 1.0468
C -0.0752 0.5231 -0.2340
SMILES: COC(=O)N(CF)C(=O)O

17
C4H4F3NO5
O -1.6856 -0.4738 2.3283
C 2.1985 0.4743 0.6897
N 0.0493 -0.2477 0.8135
F 2.1635 0.9749 1.9082
O 1.3583 -0.6097 0.5416
H -1.7424 -0.6643 -2.6362
F 1.8924 1.4499 -0.1563
H -1.3847 1.0744 -2.5456
H -0.2782 -0.0150 -3.4298
F 3.4019 0.0242 0.4223
H -2.1109 -0.1701 1.4978
C -0.9534 0.0792 -2.5893
C -0.3963 -0.6587 2.1266
C -0.7825 -0.0944 -0.2904
O -0.1306 -0.1474 -1.4285
O -1.9773 0.0921 -0.1694
O 0.3779 -1.0878 2.9176
SMILES: COC(=O)N(OC(F)(F)F)C(=O)O